Relaxed molecules, computed positions (Å). Atoms in the order of the SMILES, hydrogens last

**COc1ccc(/C=C\OCC2CCC2)cc1**

atom x y z
C1 5.758 -0.195 0.004
O2 4.495 -0.465 -0.568
C3 3.403 -0.061 0.135
C4 3.451 0.598 1.359
C5 2.261 0.959 1.986
C6 1.013 0.683 1.428
C7 -0.184 1.100 2.155
C8 -1.471 0.996 1.798
O9 -1.888 0.430 0.638
C10 -3.282 0.564 0.383
C11 -3.613 -0.182 -0.882
C12 -3.211 -1.668 -1.005
C13 -2.898 -1.406 -2.495
C14 -2.797 0.099 -2.164
C15 0.990 0.016 0.190
C16 2.165 -0.347 -0.443
H17 5.861 -0.674 0.980
H18 6.492 -0.606 -0.679
H19 5.921 0.879 0.112
H20 4.391 0.836 1.832
H21 2.310 1.471 2.939
H22 -0.018 1.567 3.117
H23 -2.256 1.362 2.450
H24 -3.845 0.154 1.228
H25 -3.530 1.626 0.284
H26 -4.680 -0.063 -1.080
H27 -3.960 -2.419 -0.761
H28 -2.302 -1.864 -0.440
H29 -2.023 -1.891 -2.922
H30 -3.763 -1.615 -3.123
H31 -1.777 0.381 -1.912
H32 -3.204 0.812 -2.879
H33 0.045 -0.218 -0.271
H34 2.147 -0.859 -1.396

**C=C(C)/C=C\[C@H]1C[C@@H]1C1CC1**

atom x y z
C1 0.237 -0.843 -3.959
C2 0.087 -0.397 -2.700
C3 1.098 0.548 -2.116
C4 -1.075 -0.856 -1.936
C5 -1.471 -0.586 -0.679
C6 -0.866 0.263 0.360
C7 -1.783 0.935 1.360
C8 -0.939 -0.222 1.790
C9 0.205 -0.039 2.730
C10 1.565 -0.569 2.375
C11 1.328 0.916 2.442
H12 1.076 -0.537 -4.566
H13 -0.479 -1.522 -4.400
H14 1.570 0.127 -1.228
H15 0.634 1.493 -1.829
H16 1.876 0.761 -2.847
H17 -1.714 -1.532 -2.493
H18 -2.387 -1.075 -0.360
H19 0.013 0.824 0.096
H20 -2.846 0.784 1.239
H21 -1.491 1.915 1.705
H22 -1.462 -1.162 1.909
H23 -0.071 -0.117 3.775
H24 1.669 -1.007 1.393
H25 2.162 -1.027 3.148
H26 1.746 1.455 3.277
H27 1.317 1.467 1.513

**C=C(/C=C\[Si](C)(C)C)[N+](=O)[O-]**

atom x y z
C1 -1.902 -0.110 1.547
C2 -2.194 -0.298 0.262
C3 -1.724 0.496 -0.878
C4 -0.444 0.841 -1.084
Si5 1.146 0.306 -0.240
C6 1.624 1.533 1.087
C7 2.439 0.341 -1.587
C8 1.055 -1.421 0.464
N9 -3.139 -1.388 -0.072
O10 -3.553 -2.100 0.827
O11 -3.442 -1.501 -1.252
H12 -1.256 0.706 1.828
H13 -2.314 -0.758 2.304
H14 -2.497 0.816 -1.566
H15 -0.291 1.489 -1.946
H16 1.663 2.547 0.688
H17 2.612 1.292 1.484
H18 0.924 1.532 1.924
H19 3.422 0.087 -1.187
H20 2.509 1.329 -2.042
H21 2.204 -0.373 -2.376
H22 0.475 -1.479 1.383
H23 2.067 -1.766 0.688
H24 0.618 -2.117 -0.253